Conformers (computed, gas phase, atoms numbered as in the SMILES, hydrogens last, machine-learned potential, ±0.4 kJ/mol)

CO[C@@](C)(O)C(N)=O

conformer	shape	relative energy (kJ/mol)
1	C1-O2-C3-C4 -173°; O2-C3-O5-H15 125°; O2-C3-C6-N7 47°; C3-C6-N7-H16 -176°; hydrogen bond O5-H···O8 1.97 Å	0.0
2	C1-O2-C3-C4 -65°; O2-C3-O5-H15 116°; O2-C3-C6-N7 46°; C3-C6-N7-H16 -173°; hydrogen bond O5-H···O8 1.99 Å	5.1
3	C1-O2-C3-C4 171°; O2-C3-O5-H15 -63°; O2-C3-C6-N7 -126°; C3-C6-N7-H16 2°	10.3
4	C1-O2-C3-C4 -56°; O2-C3-O5-H15 66°; O2-C3-C6-N7 -34°; C3-C6-N7-H16 175°	14.9
5	C1-O2-C3-C4 51°; O2-C3-O5-H15 -36°; O2-C3-C6-N7 -97°; C3-C6-N7-H16 177°	17.9

CO[C@@](C)(O)C1CC1

conformer	shape	relative energy (kJ/mol)
1	C1-O2-C3-C4 -55°; O2-C3-O5-H15 69°; O2-C3-C6-C7 35°	0.0
2	C1-O2-C3-C4 177°; O2-C3-O5-H15 -64°; O2-C3-C6-C7 -166°	0.6
3	C1-O2-C3-C4 -52°; O2-C3-O5-H15 52°; O2-C3-C6-C7 -87°	5.4
4	C1-O2-C3-C4 -54°; O2-C3-O5-H15 68°; O2-C3-C6-C7 103°	10.3
5	C1-O2-C3-C4 -179°; O2-C3-O5-H15 71°; O2-C3-C6-C7 -170°	11.7

CO[C@@](C)(O)[C@H]1CO1

conformer	shape	relative energy (kJ/mol)
1	C1-O2-C3-C4 -60°; O2-C3-O5-H15 72°; O2-C3-C6-C7 -157°; hydrogen bond O5-H···O8 2.14 Å	0.0
2	C1-O2-C3-C4 -176°; O2-C3-O5-H15 90°; O2-C3-C6-C7 -165°; hydrogen bond O5-H···O8 2.08 Å	1.0
3	C1-O2-C3-C4 176°; O2-C3-O5-H15 -60°; O2-C3-C6-C7 -151°	10.9
4	C1-O2-C3-C4 -50°; O2-C3-O5-H15 55°; O2-C3-C6-C7 -14°	11.0
5	C1-O2-C3-C4 50°; O2-C3-O5-H15 67°; O2-C3-C6-C7 -149°	16.1